## Heats of reaction, calculated (isolated molecules, 298.15 K, ±0.03 eV)

reaction: type | reaction enthalpy (eV) | ΔG (eV)
Brc1cocc1C1CC1 + nitric acid, O[N+](=O)[O-] ⇌ O=[N+]([O-])c1occ(Br)c1C1CC1 + water, O: nitration of the aromatic ring with nitric acid | -1.027 | -0.964
FC(F)(F)C1CSCN1 + chlorine, ClCl ⇌ FC(F)(F)C1(Cl)CSCN1 + hydrogen chloride, Cl: chlorination of a saturated carbon | -1.241 | -1.202